# Calculated conformers of Cc1cn(CN)c(Sc2nnon2)c1C(C)(C)C(F)(F)F (isolated molecules, atoms numbered as in the SMILES, hydrogens last, from a machine-learned potential, ±0.4 kJ/mol)

conformer,shape,ΔE (kJ/mol)
1,C3-N4-C5-N6 -77°; N4-C5-N6-H28 -56°; N4-C7-S8-C9 -100°; C7-S8-C9-N10 44°; C7-C14-C15-C16 26°,0.0
2,C3-N4-C5-N6 76°; N4-C5-N6-H28 -62°; N4-C7-S8-C9 97°; C7-S8-C9-N10 -38°; C7-C14-C15-C16 32°,0.2
3,C3-N4-C5-N6 -105°; N4-C5-N6-H28 -65°; N4-C7-S8-C9 79°; C7-S8-C9-N10 167°; C7-C14-C15-C16 -34°,2.7
4,C3-N4-C5-N6 98°; N4-C5-N6-H28 -56°; N4-C7-S8-C9 -83°; C7-S8-C9-N10 -12°; C7-C14-C15-C16 -156°,3.6
5,C3-N4-C5-N6 -98°; N4-C5-N6-H28 74°; N4-C7-S8-C9 -82°; C7-S8-C9-N10 -35°; C7-C14-C15-C16 -153°,7.6